Conformers, computed (isolated molecules, atoms numbered as in the SMILES, hydrogens last, ±0.4 kJ/mol):

CSC(C)(C)CCc1ccccc1

conformer  shape                                                                   ΔE (kJ/mol)
1          C1-S2-C3-C4 -176°; S2-C3-C6-C7 -57°; C3-C6-C7-C8 178°; C6-C7-C8-C9 87°  0.00
2          C1-S2-C3-C4 67°; S2-C3-C6-C7 66°; C3-C6-C7-C8 -178°; C6-C7-C8-C9 -92°   3.00
3          C1-S2-C3-C4 -67°; S2-C3-C6-C7 49°; C3-C6-C7-C8 70°; C6-C7-C8-C9 62°     4.11
4          C1-S2-C3-C4 63°; S2-C3-C6-C7 -174°; C3-C6-C7-C8 -177°; C6-C7-C8-C9 94°  4.24
5          C1-S2-C3-C4 -66°; S2-C3-C6-C7 177°; C3-C6-C7-C8 180°; C6-C7-C8-C9 90°   4.84

O=C[C@@H](CCc1ccccc1)N=O

conformer  shape                                                                                       ΔE (kJ/mol)
1          O1-C2-C3-C4 96°; C2-C3-C4-C5 -68°; C3-C4-C5-C6 -65°; C4-C5-C6-C7 101°; C2-C3-N12-O13 146°   0.00
2          O1-C2-C3-C4 9°; C2-C3-C4-C5 -75°; C3-C4-C5-C6 -58°; C4-C5-C6-C7 -70°; C2-C3-N12-O13 66°     0.73
3          O1-C2-C3-C4 8°; C2-C3-C4-C5 -73°; C3-C4-C5-C6 -56°; C4-C5-C6-C7 108°; C2-C3-N12-O13 -21°    2.44
4          O1-C2-C3-C4 94°; C2-C3-C4-C5 -70°; C3-C4-C5-C6 -62°; C4-C5-C6-C7 102°; C2-C3-N12-O13 22°    2.85
5          O1-C2-C3-C4 100°; C2-C3-C4-C5 -177°; C3-C4-C5-C6 178°; C4-C5-C6-C7 91°; C2-C3-N12-O13 134°  3.27

C#C[C@@]1(C(=O)N[C@@](C(N)=O)(c2ncncn2)N(C)C)C[C@H](F)CS1

conformer  shape                                                                                                                                                       ΔE (kJ/mol)
1          C2-C3-C4-O5 35°; C3-C4-N6-C7 175°; C4-N6-C7-C8 -154°; N6-C7-C8-N9 -177°; C7-C8-N9-H27 176°; hydrogen bond N6-H···O10 2.08 Å                                 0.00
2          C2-C3-C4-O5 156°; C3-C4-N6-C7 -179°; C4-N6-C7-C8 72°; N6-C7-C8-N9 -72°; C7-C8-N9-H27 169°; hydrogen bond N6-H···N12 2.02 Å; hydrogen bond N9-H···O5 1.93 Å  2.47
3          C2-C3-C4-O5 43°; C3-C4-N6-C7 -158°; C4-N6-C7-C8 38°; N6-C7-C8-N9 -145°; C7-C8-N9-H27 -10°; hydrogen bond N6-H···N16 2.08 Å                                  3.66
4          C2-C3-C4-O5 156°; C3-C4-N6-C7 174°; C4-N6-C7-C8 -63°; N6-C7-C8-N9 147°; C7-C8-N9-H27 -3°; hydrogen bond N9-H···N12 1.95 Å                                   12.07
5          C2-C3-C4-O5 81°; C3-C4-N6-C7 -178°; C4-N6-C7-C8 -63°; N6-C7-C8-N9 155°; C7-C8-N9-H27 -30°; hydrogen bond N9-H···N12 1.94 Å                                  14.06

C#C[C@@]1(C(=O)N[C@](C(N)=O)(c2ncncn2)N(C)C)C[C@H](F)CS1

conformer  shape                                                                                                                                                       ΔE (kJ/mol)
1          C2-C3-C4-O5 156°; C3-C4-N6-C7 175°; C4-N6-C7-C8 -41°; N6-C7-C8-N9 144°; C7-C8-N9-H27 168°; hydrogen bond N6-H···N12 2.07 Å                                  0.00
2          C2-C3-C4-O5 150°; C3-C4-N6-C7 -171°; C4-N6-C7-C8 -74°; N6-C7-C8-N9 72°; C7-C8-N9-H27 -11°; hydrogen bond N6-H···N12 2.03 Å; hydrogen bond N9-H···O5 1.94 Å  0.76
3          C2-C3-C4-O5 71°; C3-C4-N6-C7 169°; C4-N6-C7-C8 -41°; N6-C7-C8-N9 143°; C7-C8-N9-H27 12°                                                                     2.74
4          C2-C3-C4-O5 141°; C3-C4-N6-C7 173°; C4-N6-C7-C8 -40°; N6-C7-C8-N9 143°; C7-C8-N9-H27 12°; hydrogen bond N6-H···N12 2.06 Å                                   7.65
5          C2-C3-C4-O5 156°; C3-C4-N6-C7 180°; C4-N6-C7-C8 67°; N6-C7-C8-N9 -161°; C7-C8-N9-H27 30°; hydrogen bond N9-H···N12 1.95 Å                                   16.56

N#C[C@@](O)(CS)Cc1ccccc1

conformer  shape                                                                                      ΔE (kJ/mol)
1          C2-C3-O4-H14 72°; C2-C3-C5-S6 -67°; C3-C5-S6-H17 68°; C2-C3-C7-C8 -65°; C3-C7-C8-C9 81°    0.00
2          C2-C3-O4-H14 75°; C2-C3-C5-S6 -67°; C3-C5-S6-H17 67°; C2-C3-C7-C8 -174°; C3-C7-C8-C9 103°  0.90
3          C2-C3-O4-H14 71°; C2-C3-C5-S6 -67°; C3-C5-S6-H17 69°; C2-C3-C7-C8 57°; C3-C7-C8-C9 83°     3.13
4          C2-C3-O4-H14 -72°; C2-C3-C5-S6 60°; C3-C5-S6-H17 -69°; C2-C3-C7-C8 67°; C3-C7-C8-C9 92°    3.67
5          C2-C3-O4-H14 -74°; C2-C3-C5-S6 -179°; C3-C5-S6-H17 62°; C2-C3-C7-C8 69°; C3-C7-C8-C9 92°   4.28

O=[N+]([O-])[C@@H]1CCC[C@@H](C2CC2)O1

conformer  shape                                                                     ΔE (kJ/mol)
1          O1-N2-C4-C5 122°; C7-C8-C9-C10 -88°; N2 on C4 axial; C9 on C8 equatorial  0.00
2          O1-N2-C4-C5 122°; C7-C8-C9-C10 84°; N2 on C4 axial; C9 on C8 equatorial   3.85
3          O1-N2-C4-C5 -58°; C7-C8-C9-C10 43°; N2 on C4 axial; C9 on C8 equatorial   7.79
4          O1-N2-C4-C5 -73°; C7-C8-C9-C10 -26°                                       19.07
5          O1-N2-C4-C5 95°; C7-C8-C9-C10 -165°; N2 on C4 equatorial; C9 on C8 axial  19.29